Computed conformers (isolated molecules, atoms numbered as in the SMILES, hydrogens last, from a machine-learned potential, ±0.4 kJ/mol):

**O=CN1C[C@]1(S)C(F)(F)/C=C/[C@@H]1NC[C@@H]2CCO[C@H]21**

{"conformer": "1", "shape": "O1-C2-N3-C4 -131°; C4-C5-S6-H23 126°; C4-C5-C7-F8 94°; C5-C7-C10-C11 -103°; C10-C11-C12-N13 9°", "relative_energy_kj_per_mol": 0.00}
{"conformer": "2", "shape": "O1-C2-N3-C4 133°; C4-C5-S6-H23 144°; C4-C5-C7-F8 -31°; C5-C7-C10-C11 -110°; C10-C11-C12-N13 -117°", "relative_energy_kj_per_mol": 8.95}
{"conformer": "3", "shape": "O1-C2-N3-C4 133°; C4-C5-S6-H23 145°; C4-C5-C7-F8 -32°; C5-C7-C10-C11 -121°; C10-C11-C12-N13 124°", "relative_energy_kj_per_mol": 10.26}
{"conformer": "4", "shape": "O1-C2-N3-C4 138°; C4-C5-S6-H23 134°; C4-C5-C7-F8 -32°; C5-C7-C10-C11 111°; C10-C11-C12-N13 130°", "relative_energy_kj_per_mol": 11.49}
{"conformer": "5", "shape": "O1-C2-N3-C4 -44°; C4-C5-S6-H23 149°; C4-C5-C7-F8 -151°; C5-C7-C10-C11 -119°; C10-C11-C12-N13 133°", "relative_energy_kj_per_mol": 12.70}

**O=CN1CC[C@H](C(=O)Oc2cc3ccc(C(=O)O)nc3[nH]2)[C@@H]1NO**

{"conformer": "1", "shape": "O1-C2-N3-C4 176°; C5-C6-C7-O8 -22°; C6-C7-O9-C10 176°; C7-O9-C10-C11 -175°; C14-C15-C16-O17 0°; hydrogen bond N21-H···O8 2.07 Å", "relative_energy_kj_per_mol": 0.00}
{"conformer": "2", "shape": "O1-C2-N3-C4 9°; C5-C6-C7-O8 -19°; C6-C7-O9-C10 171°; C7-O9-C10-C11 9°; C14-C15-C16-O17 0°; hydrogen bond O18-H···N19 1.99 Å", "relative_energy_kj_per_mol": 0.25}
{"conformer": "3", "shape": "O1-C2-N3-C4 9°; C5-C6-C7-O8 150°; C6-C7-O9-C10 -175°; C7-O9-C10-C11 -172°; C14-C15-C16-O17 0°; hydrogen bond O18-H···N19 1.99 Å; hydrogen bond N21-H···O8 2.05 Å", "relative_energy_kj_per_mol": 4.03}
{"conformer": "4", "shape": "O1-C2-N3-C4 5°; C5-C6-C7-O8 9°; C6-C7-O9-C10 179°; C7-O9-C10-C11 -6°; C14-C15-C16-O17 0°; hydrogen bond O18-H···N19 1.99 Å", "relative_energy_kj_per_mol": 6.81}
{"conformer": "5", "shape": "O1-C2-N3-C4 180°; C5-C6-C7-O8 -17°; C6-C7-O9-C10 178°; C7-O9-C10-C11 8°; C14-C15-C16-O17 0°; hydrogen bond O18-H···N19 1.99 Å; hydrogen bond O24-H···O1 1.81 Å", "relative_energy_kj_per_mol": 10.78}